Conformers (calculated, gas phase, atoms numbered as in the SMILES, hydrogens last, machine-learned potential, ±0.4 kJ/mol):

Cc1cncc(COc2cc(C(F)(F)F)oc2OCO)n1

| conformer | shape | energy above the lowest (kJ/mol) |
| --- | --- | --- |
| 1 | C5-C6-C7-O8 78°; C6-C7-O8-C9 61°; C7-O8-C9-C10 -122°; C10-C11-C12-F13 -3°; O16-C17-O18-C19 66°; hydrogen bond O20-H···N21 1.87 Å | 0.00 |
| 2 | C5-C6-C7-O8 -145°; C6-C7-O8-C9 60°; C7-O8-C9-C10 35°; C10-C11-C12-F13 -119°; O16-C17-O18-C19 -161°; hydrogen bond O20-H···N21 1.90 Å | 1.60 |
| 3 | C5-C6-C7-O8 126°; C6-C7-O8-C9 163°; C7-O8-C9-C10 63°; C10-C11-C12-F13 -120°; O16-C17-O18-C19 163°; hydrogen bond O20-H···N21 1.91 Å | 6.56 |
| 4 | C5-C6-C7-O8 77°; C6-C7-O8-C9 60°; C7-O8-C9-C10 49°; C10-C11-C12-F13 -116°; O16-C17-O18-C19 -159° | 15.22 |
| 5 | C5-C6-C7-O8 44°; C6-C7-O8-C9 58°; C7-O8-C9-C10 26°; C10-C11-C12-F13 2°; O16-C17-O18-C19 151° | 17.18 |

C[C@@H](S)CCC=O

| conformer | shape | energy above the lowest (kJ/mol) |
| --- | --- | --- |
| 1 | C1-C2-S3-H12 59°; C1-C2-C4-C5 172°; C2-C4-C5-C6 -71°; C4-C5-C6-O7 -2° | 0.00 |
| 2 | C1-C2-S3-H12 -160°; C1-C2-C4-C5 179°; C2-C4-C5-C6 -67°; C4-C5-C6-O7 -3° | 3.58 |
| 3 | C1-C2-S3-H12 -55°; C1-C2-C4-C5 175°; C2-C4-C5-C6 -174°; C4-C5-C6-O7 1° | 4.64 |
| 4 | C1-C2-S3-H12 71°; C1-C2-C4-C5 -178°; C2-C4-C5-C6 93°; C4-C5-C6-O7 18° | 4.86 |
| 5 | C1-C2-S3-H12 -166°; C1-C2-C4-C5 178°; C2-C4-C5-C6 -175°; C4-C5-C6-O7 1° | 5.32 |

C1CC[C@@H]2[C@@H](C1)C[C@@H]1CCNC[C@@H]12

| conformer | shape | energy above the lowest (kJ/mol) |
| --- | --- | --- |
| 1 | differs in other angles | 0.00 |
| 2 | differs in other angles | 10.26 |
| 3 | differs in other angles | 18.46 |
| 4 | differs in other angles | 27.20 |

C1CC[C@@H]2[C@@H](C1)C[C@@H]1CCNC[C@H]12

| conformer | shape | energy above the lowest (kJ/mol) |
| --- | --- | --- |
| 1 | C13 on C4 equatorial; C7 on C5 equatorial; C7 on C8 equatorial; C4 on C13 equatorial | 0.00 |
| 2 | differs in other angles | 21.33 |